## Geometry (calculated, gas phase, Å, at the energy minimum)

### C1CS[C@@H](SC[C@@H]2CSC[C@H]2CNC2CCOCC2)C1, C15H27NOS3

47
C15H27NOS3
C -0.3369 -1.2260 -1.9967
H -0.4422 4.0794 -0.2744
H 2.2031 3.0766 -1.3831
H 1.4495 3.8412 1.4622
H -0.1165 3.6701 -1.9628
C 0.1323 -0.3775 -0.8151
H 3.0285 3.2535 0.9247
H -0.5136 -6.6705 -0.1514
H -1.4807 -4.4754 3.3883
H 0.7538 -4.1298 2.6124
C 0.3311 4.0553 -1.0449
S -2.0930 -0.8069 -2.2775
H 0.9678 -0.8787 -0.3186
H -3.2009 -0.1425 -0.2450
H -0.8656 0.4989 0.8872
C -1.3547 -4.4953 2.3065
H -2.2483 1.1867 -0.9159
H -1.7509 -5.4165 -0.3359
C 2.1462 3.8239 0.6217
H 1.6942 1.3718 0.3609
C -1.0551 -0.2813 0.1479
H 1.4182 0.8593 -2.0073
S -0.0126 -2.0292 2.0129
H 0.0356 6.1330 -1.5731
H -0.5748 -6.5022 2.2611
H -2.2834 -6.4061 1.8235
S 0.3942 -4.4823 0.2624
C 2.5559 5.2445 0.2729
C -2.2532 0.1172 -0.7134
H 1.5759 5.4519 -2.1191
O 1.4467 6.0181 -0.1431
H 0.2283 -1.0056 -2.9009
H -2.2799 -1.5366 1.3972
H -2.1828 -3.9422 1.8600
H -1.4126 -2.4180 0.1287
H 3.3118 5.2318 -0.5239
C -1.3198 -5.9044 1.7339
C -0.9124 -5.7524 0.2727
N 0.9717 1.8443 -0.1723
C 1.4658 3.1573 -0.5648
C -0.0346 -3.8318 1.9218
C -1.3374 -1.6058 0.8549
H 2.9788 5.7547 1.1353
H -0.2489 -2.2883 -1.7788
H -0.2176 1.4780 -1.8412
C 0.8462 5.4623 -1.2980
C 0.5928 0.9956 -1.2919

Rotational constants (GHz): 0.547, 0.104, 0.095

### C1CS[C@@H](SC[C@H]2CSC[C@@H]2CNC2CCOCC2)C1, C15H27NOS3

47
C15H27NOS3
C -1.5569 -2.9627 -0.6273
C 4.6854 -0.9965 -2.7053
C 3.3456 -0.5987 -0.7230
H 0.5882 -3.3936 0.8984
O -0.4921 4.3579 0.7255
H -2.9415 2.2021 1.0704
S 2.9889 -1.3676 -3.2626
C 4.6710 -1.1781 -1.1945
H -0.9391 1.3823 2.2112
H -2.8641 3.0287 -1.2458
H 5.5237 -0.6849 -0.7287
S -2.3344 -3.8001 0.7958
H -3.0382 -0.0552 1.6778
H 4.7082 -2.2398 -0.9494
H -3.3070 -1.0938 0.2899
N -2.2191 0.6308 -0.1542
H 3.3393 0.4839 -0.8746
H -1.5068 5.1033 -0.8453
C -2.5671 -0.4475 0.7665
H 0.3001 3.5461 2.3877
H -2.9176 0.6927 -0.8813
H -2.3303 -2.5301 -1.2597
H -0.9975 -3.6886 -1.2139
H 0.0377 1.6956 0.7697
C -2.0659 1.9489 0.4473
H -1.4550 3.7728 2.4495
C 0.7151 -2.4611 0.3443
H 3.1561 -0.7960 0.3321
H 1.3743 -0.5980 -1.6601
C -1.8418 -2.5133 1.9929
H -0.5099 -1.0859 -0.7781
S 1.7687 -2.8878 -1.0645
C -1.6671 4.3647 -0.0632
C -1.9460 2.9932 -0.6530
C -0.8327 2.0304 1.3391
H -1.1268 2.7114 -1.3173
C -1.3704 -1.3146 1.1704
C 2.2620 -1.2246 -1.5996
H -1.0463 -2.8991 2.6280
H 4.9340 0.0282 -2.9769
H 1.2534 -1.7667 0.9928
H -2.5169 4.6922 0.5507
C -0.6179 3.4595 1.8108
H -0.6747 -0.7148 1.7616
H -2.6966 -2.2660 2.6214
H 5.3716 -1.6740 -3.2067
C -0.6436 -1.8858 -0.0486

Rotational constants (GHz): 0.249, 0.170, 0.114

### N#Cc1ccc([C@@H]2N[C@@H]2CF)cc1, C10H9FN2

22
C10H9FN2
H 0.0328 -3.6006 -0.6994
C -1.1595 0.4034 0.4649
C -0.1038 0.4504 -0.4426
C 0.1146 -1.7664 -1.8003
H 0.5967 -2.1224 -2.7025
H 0.1625 0.2626 -2.5925
H 1.8477 1.2529 -0.8442
C 1.1035 1.9222 1.0462
H -2.0304 -0.1876 0.2220
C 0.0422 1.8663 1.9528
N 0.1688 3.1751 4.1872
C 0.1149 2.5917 3.1881
C -1.0907 1.1071 1.6596
H 1.9777 2.5112 1.2811
C 1.0241 1.2168 -0.1437
C 0.3899 -2.5787 -0.5770
H -1.5634 -1.2592 -2.8675
C -0.1508 -0.3037 -1.7234
H -0.0758 -2.1340 0.3003
N -1.2531 -1.2524 -1.9048
F 1.7607 -2.6297 -0.3688
H -1.9084 1.0749 2.3647

Rotational constants (GHz): 1.747, 0.414, 0.388